Proton affinities, calculated (isolated molecules, 298.15 K, ±0.6 kcal/mol)

C=CCc1cccc(CCC#N)c1:

| ion formed | atom | proton affinity (kcal/mol) |
| --- | --- | --- |
| C=CCc1cccc(CCC#[NH+])c1 | N | 199.5 |

C=Cc1cccc(CCO)c1:

| ion formed | atom | proton affinity (kcal/mol) |
| --- | --- | --- |
| C=Cc1cccc(CC[OH2+])c1 | O | 195.0 |

C=Cc1cccc(CCOC)c1:

| ion formed | atom | proton affinity (kcal/mol) |
| --- | --- | --- |
| C=Cc1cccc(CC[OH+]C)c1 | O | 202.9 |

CC(=O)CCc1cccc(C(=O)O)c1:

| ion formed | atom | proton affinity (kcal/mol) |
| --- | --- | --- |
| CC(=O)CCc1cccc(C(O)=[OH+])c1 | O | 206.0 |
| CC(=[OH+])CCc1cccc(C(=O)O)c1 | O | 203.1 |
| CC(=O)CCc1cccc(C(=O)[OH2+])c1 | O | 190.5 |

CC(=O)CCc1cccc(C=O)c1:

| ion formed | atom | proton affinity (kcal/mol) |
| --- | --- | --- |
| CC(=O)CCc1cccc(C=[OH+])c1 | O | 205.4 |
| CC(=[OH+])CCc1cccc(C=O)c1 | O | 201.9 |